## Electron affinities of radicals (computed, isolated molecules, 298.15 K, ±0.02 eV)

radical,anion,electron affinity (eV)
[O]B(O)C1CCC(O)C1,[O-]B(O)C1CCC(O)C1,3.219